**Computed conformers (gas phase, atoms numbered as in the SMILES, hydrogens last, ±0.1 kcal/mol)**

O=C[C@H]1C=CCC[C@@H]1[C@H]1CO1:

conformer: shape | energy above the lowest (kcal/mol)
1: O1-C2-C3-C4 -128°; C7-C8-C9-C10 94° | 0.00
2: O1-C2-C3-C4 114°; C7-C8-C9-C10 -139° | 0.53
3: O1-C2-C3-C4 -5°; C7-C8-C9-C10 93° | 1.02
4: O1-C2-C3-C4 118°; C7-C8-C9-C10 -21° | 1.11
5: O1-C2-C3-C4 -131°; C7-C8-C9-C10 -172° | 1.60

O=C[C@H]1C=CCC[C@H]1[N+](=O)[O-]:

1: O1-C2-C3-C4 -116°; C7-C8-N9-O10 162° | 0.00
2: O1-C2-C3-C4 23°; C7-C8-N9-O10 -35° | 0.60
3: O1-C2-C3-C4 -3°; C7-C8-N9-O10 15° | 1.43

O=C[C@H]1CC=CCC1:

1: O1-C2-C3-C4 -3° | 0.00
2: O1-C2-C3-C4 -143° | 0.21

O=C[C@H]1CCC=C[C@H]1C(F)F:

1: O1-C2-C3-C4 -120°; C7-C8-C9-F10 177° | 0.00
2: O1-C2-C3-C4 4°; C7-C8-C9-F10 -173° | 0.80
3: O1-C2-C3-C4 4°; C7-C8-C9-F10 175° | 2.13
4: O1-C2-C3-C4 101°; C7-C8-C9-F10 57° | 2.14
5: O1-C2-C3-C4 0°; C7-C8-C9-F10 -61° | 2.21

O=C[C@H]1CCC=C[C@@H]1C(F)F:

1: O1-C2-C3-C4 -120°; C7-C8-C9-F10 -61° | 0.00
2: O1-C2-C3-C4 14°; C7-C8-C9-F10 58° | 0.49
3: O1-C2-C3-C4 11°; C7-C8-C9-F10 171° | 1.20
4: O1-C2-C3-C4 -90°; C7-C8-C9-F10 -177° | 1.46
5: O1-C2-C3-C4 -16°; C7-C8-C9-F10 178° | 2.19

O=C[C@H]1CCC=C[C@H]1C1CCC1:

1: O1-C2-C3-C4 -2°; C7-C8-C9-C10 -57° | 0.00
2: O1-C2-C3-C4 10°; C7-C8-C9-C10 -71° | 0.89
3: O1-C2-C3-C4 0°; C7-C8-C9-C10 53° | 0.99
4: O1-C2-C3-C4 145°; C7-C8-C9-C10 -58° | 1.15
5: O1-C2-C3-C4 -116°; C7-C8-C9-C10 -71° | 1.45